## Tautomers (calculated, isolated molecules, 298.15 K, ±1.7 kJ/mol)

{"tautomer_a": "OC=C1C=CC(F)=N1", "tautomer_b": "O=Cc1ccc(F)[nH]1", "delta_h_a_to_b_kj_per_mol": -33, "delta_g_a_to_b_kj_per_mol": -35, "b_at_equilibrium": ">99"}
{"tautomer_a": "O=CC1C=CC(F)=N1", "tautomer_b": "O=Cc1ccc(F)[nH]1", "delta_h_a_to_b_kj_per_mol": -62, "delta_g_a_to_b_kj_per_mol": -60, "b_at_equilibrium": ">99"}
{"tautomer_a": "O=CC1=CCC(O)=N1", "tautomer_b": "O=Cc1ccc(O)[nH]1", "delta_h_a_to_b_kj_per_mol": -44, "delta_g_a_to_b_kj_per_mol": -44, "b_at_equilibrium": ">99"}
{"tautomer_a": "OC=C1C=CC(O)=N1", "tautomer_b": "O=Cc1ccc(O)[nH]1", "delta_h_a_to_b_kj_per_mol": -27, "delta_g_a_to_b_kj_per_mol": -29, "b_at_equilibrium": ">99"}
{"tautomer_a": "O=CC1=CCC(=O)N1", "tautomer_b": "O=Cc1ccc(O)[nH]1", "delta_h_a_to_b_kj_per_mol": 12, "delta_g_a_to_b_kj_per_mol": 13, "b_at_equilibrium": "<1"}
{"tautomer_a": "O=CC1C=CC(O)=N1", "tautomer_b": "O=Cc1ccc(O)[nH]1", "delta_h_a_to_b_kj_per_mol": -52, "delta_g_a_to_b_kj_per_mol": -51, "b_at_equilibrium": ">99"}
{"tautomer_a": "O=[N+]([O-])C1=NC(=CO)C=C1", "tautomer_b": "O=Cc1ccc([N+](=O)[O-])[nH]1", "delta_h_a_to_b_kj_per_mol": -66, "delta_g_a_to_b_kj_per_mol": -66, "b_at_equilibrium": ">99"}
{"tautomer_a": "O=CC1C=CC([N+](=O)[O-])=N1", "tautomer_b": "O=Cc1ccc([N+](=O)[O-])[nH]1", "delta_h_a_to_b_kj_per_mol": -108, "delta_g_a_to_b_kj_per_mol": -104, "b_at_equilibrium": ">99"}
{"tautomer_a": "O=C1CC=C([N+](=O)[O-])N1", "tautomer_b": "O=[N+]([O-])c1ccc(O)[nH]1", "delta_h_a_to_b_kj_per_mol": 11, "delta_g_a_to_b_kj_per_mol": 12, "b_at_equilibrium": "<1"}
{"tautomer_a": "O=C1C=CC([N+](=O)[O-])N1", "tautomer_b": "O=[N+]([O-])c1ccc(O)[nH]1", "delta_h_a_to_b_kj_per_mol": 21, "delta_g_a_to_b_kj_per_mol": 22, "b_at_equilibrium": "<1"}
{"tautomer_a": "[O-][N+](O)=C1C=CC(O)=N1", "tautomer_b": "O=[N+]([O-])c1ccc(O)[nH]1", "delta_h_a_to_b_kj_per_mol": -31, "delta_g_a_to_b_kj_per_mol": -34, "b_at_equilibrium": ">99"}
{"tautomer_a": "O=C1CCC([N+](=O)[O-])=N1", "tautomer_b": "O=[N+]([O-])c1ccc(O)[nH]1", "delta_h_a_to_b_kj_per_mol": -21, "delta_g_a_to_b_kj_per_mol": -18, "b_at_equilibrium": ">99"}
{"tautomer_a": "O=[N+]([O-])C1=CCC(=S)N1", "tautomer_b": "O=[N+]([O-])c1ccc(S)[nH]1", "delta_h_a_to_b_kj_per_mol": -37, "delta_g_a_to_b_kj_per_mol": -38, "b_at_equilibrium": ">99"}
{"tautomer_a": "O=[N+]([O-])C1=NC(=S)CC1", "tautomer_b": "O=[N+]([O-])c1ccc(S)[nH]1", "delta_h_a_to_b_kj_per_mol": -77, "delta_g_a_to_b_kj_per_mol": -75, "b_at_equilibrium": ">99"}
{"tautomer_a": "O=[N+]([O-])C1=CCC(S)=N1", "tautomer_b": "O=[N+]([O-])c1ccc(S)[nH]1", "delta_h_a_to_b_kj_per_mol": -65, "delta_g_a_to_b_kj_per_mol": -65, "b_at_equilibrium": ">99"}
{"tautomer_a": "O=[N+]([O-])C1=NC(S)=CC1", "tautomer_b": "O=[N+]([O-])c1ccc(S)[nH]1", "delta_h_a_to_b_kj_per_mol": -78, "delta_g_a_to_b_kj_per_mol": -76, "b_at_equilibrium": ">99"}
{"tautomer_a": "O=C1CC=C(C(F)(F)F)N1", "tautomer_b": "Oc1ccc(C(F)(F)F)[nH]1", "delta_h_a_to_b_kj_per_mol": 27, "delta_g_a_to_b_kj_per_mol": 27, "b_at_equilibrium": "<1"}
{"tautomer_a": "OC1=NC(C(F)(F)F)=CC1", "tautomer_b": "Oc1ccc(C(F)(F)F)[nH]1", "delta_h_a_to_b_kj_per_mol": -14, "delta_g_a_to_b_kj_per_mol": -16, "b_at_equilibrium": ">99"}
{"tautomer_a": "OC1=NC=CC1", "tautomer_b": "Oc1ccc[nH]1", "delta_h_a_to_b_kj_per_mol": -14, "delta_g_a_to_b_kj_per_mol": -16, "b_at_equilibrium": ">99"}
{"tautomer_a": "O=C1CC=CN1", "tautomer_b": "Oc1ccc[nH]1", "delta_h_a_to_b_kj_per_mol": 33, "delta_g_a_to_b_kj_per_mol": 33, "b_at_equilibrium": "<1"}
{"tautomer_a": "SC1=NC(c2ccc(Cl)cc2)=CC1", "tautomer_b": "Sc1ccc(-c2ccc(Cl)cc2)[nH]1", "delta_h_a_to_b_kj_per_mol": -45, "delta_g_a_to_b_kj_per_mol": -45, "b_at_equilibrium": ">99"}
{"tautomer_a": "S=C1CC=C(c2ccc(Cl)cc2)N1", "tautomer_b": "Sc1ccc(-c2ccc(Cl)cc2)[nH]1", "delta_h_a_to_b_kj_per_mol": -21, "delta_g_a_to_b_kj_per_mol": -22, "b_at_equilibrium": ">99"}